**Dissociation curves, calculated (gas phase, molecules kept rigid in the shapes that they have in contact, zero with the same shapes far apart, from a machine-learned potential, ±0.1 kcal/mol)**

O=CC[C@@H](O)S and aniline, Nc1ccccc1, C···C

distance (Å): energy (kcal/mol)
2.74: -3.4
2.94: -6.6
3.14: -7.3
3.34: -6.9
3.54: -6.1
3.84: -4.7
4.14: -3.5
4.64: -2.2
5.14: -1.4
6.14: -0.6
7.14: -0.3
9.14: -0.1

acetone, CC(C)=O and nitromethane, C[N+](=O)[O-], C···O

2.62: -3.5
2.82: -6.4
3.02: -7.1
3.22: -6.7
3.42: -6.0
3.72: -4.7
4.02: -3.7
4.52: -2.4
5.02: -1.6
6.02: -0.8
7.02: -0.5
9.02: -0.2

chloroform, ClC(Cl)Cl and nitrogen, N#N, Cl···N

3.22: -0.7
3.42: -1.3
3.62: -1.5
3.82: -1.4
4.02: -1.2
4.32: -0.9
4.62: -0.7
5.12: -0.4
5.62: -0.2
6.62: -0.1
7.62: 0.0
9.62: 0.0